**Computed bonds broken and formed (gas phase, 298.15 K, bond dissociation enthalpies in kcal/mol, ±0.6 kcal/mol)**

COc1ccc(C2CCCC2=O)cc1 + chlorine (ClCl) → O=C1CCCC1Cl + COc1ccc(Cl)cc1: ΔH -19.5 kcal/mol
  broken: C-C in COc1ccc(C2CCCC2=O)cc1 94.4, Cl-Cl in chlorine (ClCl) 57.8
  formed: C-Cl in O=C1CCCC1Cl 74.2, C-Cl in COc1ccc(Cl)cc1 97.5

CSC1CCC(c2cccs2)C1=O + hydrogen chloride (Cl) → O=C1C(Cl)CCC1c1cccs1 + methanethiol (CS): ΔH 9.3 kcal/mol
  broken: C-S in CSC1CCC(c2cccs2)C1=O 66.0, Cl-H in hydrogen chloride (Cl) 103.0
  formed: C-Cl in O=C1C(Cl)CCC1c1cccs1 73.6, S-H in methanethiol (CS) 86.1

Cc1ccc(C2CCC(OC(F)(F)F)C2=O)cc1 + chlorine (ClCl) → Cc1ccc(C2(Cl)CCC(OC(F)(F)F)C2=O)cc1 + hydrogen chloride (Cl): ΔH -27.5 kcal/mol
  broken: C-H in Cc1ccc(C2CCC(OC(F)(F)F)C2=O)cc1 77.8, Cl-Cl in chlorine (ClCl) 57.8
  formed: C-Cl in Cc1ccc(C2(Cl)CCC(OC(F)(F)F)C2=O)cc1 60.1, H-Cl in hydrogen chloride (Cl) 103.0